# Geometry, calculated (isolated molecules, Å, at the energy minimum)

## C#C[C@@]1(/C=N/O)NCC[C@@H]1C(N)=O, C8H11N3O2

24
C8H11N3O2
H 1.227 -0.661 -1.584
H 3.976 1.218 1.044
C 0.288 -1.266 1.194
O -0.532 -2.465 2.841
H -1.206 2.611 -0.519
H -0.455 1.356 1.582
C 0.332 -0.228 -1.148
O -0.628 -2.121 -2.247
C 0.502 -0.020 0.380
H -2.742 -1.554 -1.059
C -0.805 -1.180 -1.494
C 0.070 1.213 -1.649
H -1.146 -2.307 3.562
H 0.962 1.615 -2.121
N -0.489 -1.224 2.198
H 0.520 2.707 -0.134
H -2.030 -0.226 -0.175
C -0.297 2.027 -0.392
H 0.833 -2.167 0.927
C 2.992 0.866 0.853
H -0.732 1.220 -2.383
N -2.011 -0.873 -0.952
N -0.507 1.003 0.636
C 1.878 0.455 0.641

Rotational constants (GHz): 0.880, 0.804, 0.561

## C#C[C@@]1(/C=N/O)NCC[C@H]1C(N)=O, C8H11N3O2

24
C8H11N3O2
H 0.209 0.262 -2.776
H -1.228 0.588 2.410
H -1.345 -2.613 3.150
N 1.479 -2.095 0.022
H -1.270 2.284 0.413
N -1.282 1.432 -0.136
C -0.589 0.270 -2.040
N -0.820 -1.352 1.878
C -0.836 -0.101 1.666
H -1.483 -0.168 -2.479
H 0.019 2.296 -1.587
H 2.418 -2.446 0.076
C -0.294 0.478 0.385
C 2.022 1.713 0.940
O 2.001 -0.849 -1.791
C -0.175 -0.533 -0.796
C 1.213 -1.155 -0.918
C -0.882 1.676 -1.524
H 0.848 -2.219 0.796
O -1.364 -1.654 3.132
C 0.994 1.134 0.688
H -1.687 2.172 -2.061
H -0.887 -1.331 -0.596
H 2.937 2.210 1.147

Rotational constants (GHz): 0.986, 0.711, 0.591

## C#C[C@@]1(/C=N\O)NCC[C@H]1C(N)=O, C8H11N3O2

24
C8H11N3O2
H 0.212 -2.414 -2.392
N 0.678 2.437 0.148
H -0.396 -0.745 -2.510
O 0.534 1.657 -1.974
C 1.368 -0.917 -1.299
C -2.587 0.994 0.317
C 0.889 0.049 -0.214
H 1.592 0.127 0.612
O 0.207 0.762 2.625
C -0.447 -0.609 0.309
H -3.449 1.613 0.301
H 0.520 2.177 1.107
C -1.595 0.308 0.333
H 0.343 3.333 -0.159
H 1.957 -1.715 -0.849
H 0.414 1.039 3.521
N 0.055 -0.629 2.783
H 1.959 -0.404 -2.052
H -1.681 -1.815 -0.807
H -0.374 -2.280 1.769
C 0.074 -1.480 -1.852
N -0.690 -1.727 -0.626
C 0.666 1.447 -0.783
C -0.251 -1.208 1.691

Rotational constants (GHz): 1.015, 0.816, 0.668

## C#C[C@@]1(C=O)CCCC[C@H]1S[C@@H](O)F, C10H13FO2S

27
C10H13FO2S
C -1.152 0.738 -3.054
S -0.935 1.554 -1.447
H 1.464 -1.681 0.446
H -1.721 1.420 -3.681
C -1.544 -0.321 0.486
C 2.055 0.587 -0.655
C 0.771 1.565 1.149
H -0.990 -2.391 0.671
H -2.430 -0.539 -0.109
C -0.428 0.101 -0.464
H -0.230 -0.708 -1.169
H 0.627 3.411 2.457
C 0.147 -1.251 2.095
O -0.008 0.390 -3.701
H -1.789 0.521 1.137
H -1.944 -1.786 2.013
H 2.942 1.053 -0.196
O 2.079 0.215 -1.803
F -1.940 -0.391 -2.871
H 2.189 -0.648 1.681
C 0.701 2.545 1.847
C 1.266 -0.859 1.140
H 0.691 0.189 -3.061
C -1.138 -1.528 1.326
H -0.016 -0.442 2.811
H 0.454 -2.130 2.663
C 0.881 0.383 0.290

Rotational constants (GHz): 0.877, 0.500, 0.444

## C#C[C@@]1(C=O)CCc2ncnc(C(=O)Nc3nn[nH]n3)c2S1, C12H9N7O2S

31
C12H9N7O2S
H -1.879 2.254 -3.394
N 1.116 -1.271 2.767
N -0.146 2.950 0.717
N 2.081 -3.726 4.953
H -2.446 -1.784 -5.222
N 0.611 1.219 2.133
H -0.247 3.238 -1.963
H 1.323 -0.423 3.277
N 1.166 -3.680 2.914
C -0.455 2.068 -0.238
C 0.502 -1.114 1.559
O 0.136 -2.016 0.836
N 1.944 -2.466 4.629
C -1.493 -0.394 -3.706
C 0.541 0.817 -3.326
C -1.695 1.729 -2.457
C -1.992 -1.134 -4.516
O 0.951 1.931 -3.525
H 1.605 -5.413 3.919
H -2.655 1.375 -2.082
H 0.647 3.223 2.596
C 1.389 -2.465 3.393
H -1.772 3.422 -1.135
H 1.144 -0.079 -3.544
N 1.617 -4.408 3.931
C -0.218 0.689 -0.061
C 0.298 0.326 1.192
C 0.386 2.493 1.843
S -0.571 -0.547 -1.267
C -1.045 2.685 -1.471
C -0.843 0.500 -2.753

Rotational constants (GHz): 0.541, 0.145, 0.121

## C#C[C@@]1(CC(=O)N2[C@@H]3SCC[C@@H]32)CCCCSCC1, C15H21NOS2

40
C15H21NOS2
H 0.468 2.996 3.781
H 1.863 -0.725 1.062
H 1.957 1.955 0.877
H 0.741 1.629 4.843
C 1.299 -1.369 -2.947
S -2.031 2.260 2.412
S 0.673 -0.446 -4.333
H -0.198 -3.391 -4.588
C 1.007 1.707 1.355
H -1.543 -0.863 -3.534
C -0.062 1.341 -0.807
C 1.258 1.254 2.804
H -0.612 -0.494 1.993
C -0.912 -0.010 1.063
H -2.952 0.197 1.636
N 0.396 -1.546 -1.814
C 1.392 -0.420 0.129
H -2.470 1.286 0.339
C 0.322 0.663 0.436
C 0.863 -1.682 -0.507
H 1.178 0.168 2.893
O 0.773 -2.730 0.097
H -0.613 2.420 -2.724
H -1.226 -0.818 0.398
H -1.602 1.980 4.705
H -1.285 0.488 3.846
C -1.121 1.567 3.820
C 0.553 -2.645 -2.752
C 0.365 1.911 3.855
H 1.065 -3.525 -2.386
H 0.411 2.617 1.352
C -2.150 0.846 1.284
C -0.894 -1.368 -4.245
H -1.438 -3.259 -3.331
H 2.290 1.490 3.067
C -0.362 1.924 -1.819
H -1.356 -1.358 -5.228
H 2.363 -1.303 -2.761
H 2.148 0.032 -0.514
C -0.558 -2.780 -3.759

Rotational constants (GHz): 0.670, 0.173, 0.163